# Calculated bond strengths (gas phase, 298.15 K, ±0.02 eV)

## c1ccc(C2CN2)cc1

bond  radicals formed                          bond dissociation enthalpy (eV)
C-C   phenyl radical ([c]1ccccc1) + [CH]1CN1   4.778
C-H   [c]1ccc(C2CN2)cc1 + hydrogen atom ([H])  4.895
C-H   [c]1cccc(C2CN2)c1 + hydrogen atom ([H])  4.874
C-H   [c]1ccccc1C1CN1 + hydrogen atom ([H])    4.938
C-H   c1ccc([C]2CN2)cc1 + hydrogen atom ([H])  4.201
C-H   [CH]1NC1c1ccccc1 + hydrogen atom ([H])   4.567
N-H   c1ccc(C2C[N]2)cc1 + hydrogen atom ([H])  4.110

## NCC1(F)CCCCC1

bond  radicals formed                           bond dissociation enthalpy (eV)
C-N   amino radical ([NH2]) + [CH2]C1(F)CCCCC1  3.787
C-C   [CH2]N + F[C]1CCCCC1                      3.645
C-F   NC[C]1CCCCC1 + fluorine atom ([F])        5.101
N-H   [NH]CC1(F)CCCCC1 + hydrogen atom ([H])    4.324
C-H   N[CH]C1(F)CCCCC1 + hydrogen atom ([H])    3.992
C-H   NCC1(F)[CH]CCCC1 + hydrogen atom ([H])    4.336
C-H   NCC1(F)C[CH]CCC1 + hydrogen atom ([H])    4.299
C-H   NCC1(F)CC[CH]CC1 + hydrogen atom ([H])    4.303

## CS(=O)(=O)OCC=O

bond  radicals formed                             bond dissociation enthalpy (eV)
C-S   methyl radical ([CH3]) + O=CCO[S](=O)=O     3.410
O-S   C[S](=O)=O + [O]CC=O                        3.519
C-O   CS([O])(=O)=O + [CH2]C=O                    3.405
C-C   [CH2]OS(C)(=O)=O + formyl radical ([CH]=O)  3.548
C-H   [CH2]S(=O)(=O)OCC=O + hydrogen atom ([H])   4.540
C-H   CS(=O)(=O)O[CH]C=O + hydrogen atom ([H])    3.947
C-H   CS(=O)(=O)OC[C]=O + hydrogen atom ([H])     3.906